Computed conformers of C[C@H](CB(O)O)OC(=O)CF (gas phase, atoms numbered as in the SMILES, hydrogens last, ±0.4 kJ/mol)

| conformer | shape | energy above the lowest (kJ/mol) |
| --- | --- | --- |
| 1 | C1-C2-C3-B4 174°; C2-C3-B4-O5 173°; C3-B4-O5-H18 178°; C3-B4-O6-H19 6°; C1-C2-O7-C8 -133°; hydrogen bond O6-H···O9 1.88 Å | 0.00 |
| 2 | C1-C2-C3-B4 172°; C2-C3-B4-O5 -7°; C3-B4-O5-H18 6°; C3-B4-O6-H19 178°; C1-C2-O7-C8 -133°; hydrogen bond O5-H···O9 1.88 Å | 0.16 |
| 3 | C1-C2-C3-B4 -179°; C2-C3-B4-O5 -35°; C3-B4-O5-H18 -179°; C3-B4-O6-H19 -4°; C1-C2-O7-C8 -83° | 9.72 |